Isomers (computed, isolated molecules, 298.15 K, ±0.2 kcal/mol):

**C8H6N4O**

isomer,ΔH relative to the lowest isomer listed (kcal/mol)
O/N=C/c1nccc2cncnc12,1.8
O/N=C\c1nccc2cncnc12,0.0

**C6H10N2O2**

isomer,ΔH relative to the lowest isomer listed (kcal/mol)
C#CCN(C(=O)O)N(C)C,21.3
COC(=O)C[C@H](C)C=[N+]=[N-],0.0

**C12H22N2O**

isomer,ΔH relative to the lowest isomer listed (kcal/mol)
O/N=C\[C@H]1CCC[C@H]2CCCCNC[C@H]21,4.2
O/N=C/[C@H]1CCC[C@@H]2CCCCNC[C@H]21,1.9
O/N=C/[C@H]1CCC[C@H]2CCCCNC[C@H]21,1.5
O/N=C/[C@H]1CCC[C@H]2CCCCNC[C@@H]21,0.0